# Reaction thermochemistry (computed, gas phase, 298.15 K, ±0.4 to 0.9 kcal/mol)

reaction: type, ΔH (kcal/mol)
BrCNCBr + chlorine (ClCl) → ClC(Br)NCBr + hydrogen chloride (Cl): chlorination of a saturated carbon, -25.9
BrCNCBr + ammonia (N) → NCNCBr + hydrogen bromide (Br): exchange of bromine for amino, 1.3
BrCNCBr + hydrogen chloride (Cl) → ClCNCBr + hydrogen bromide (Br): exchange of bromine for chlorine, 1.9
CC(=O)Oc1nc(S)c[nH]1 + nitric acid (O[N+](=O)[O-]) → CC(=O)Oc1nc(S)c([N+](=O)[O-])[nH]1 + water (O): nitration of the aromatic ring with nitric acid, -29.9
CC(=O)Oc1nc(S)c[nH]1 + water (O) → acetic acid (CC(=O)O) + Oc1nc(S)c[nH]1: hydrolysis of the C(=O)-O bond, -4.0
CC(=O)Oc1nc(S)c[nH]1 + chlorine (ClCl) → CC(=O)Oc1nc(S)c(Cl)[nH]1 + hydrogen chloride (Cl): chlorination of the aromatic ring, -25.3
CC(=O)CCCCCC(C)(C)C + methane (C) → neopentane (CC(C)(C)C) + CCCCCC(C)=O: exchange of groups with methane, 1.5
CC(=O)CCCCCC(C)(C)C + methanol (CO) → COC(C)(O)CCCCCC(C)(C)C: addition of methanol to the carbonyl group, -5.9
CC(=O)CCCCCC(C)(C)C + hydrogen cyanide (C#N) → CC(C)(C)CCCCCC(C)(O)C#N: addition of hydrogen cyanide to the carbonyl group, -10.1
CC(=O)CCCCCC(C)(C)C + hydrogen ([H][H]) → CC(O)CCCCCC(C)(C)C: hydrogenation of the C=O bond, -12.4
C=CCC(=O)N(C)CC(=O)OC + hydrogen bromide (Br) → COC(=O)CN(C)C(=O)CCCBr: addition of hydrogen bromide to the C=C bond, -19.0
C=CCC(=O)N(C)CC(=O)OC + water (O) → COC(=O)CN(C)C(=O)CC(C)O: addition of water to the C=C bond, -16.0
C=CCC(=O)N(C)CC(=O)OC + methane (C) → ethylene (C=C) + CCC(=O)N(C)CC(=O)OC: exchange of groups with methane, 4.5
C=CCC(=O)N(C)CC(=O)OC + hydrogen ([H][H]) → CCCC(=O)N(C)CC(=O)OC: hydrogenation of the C=C bond, -30.6
CCN1CCC(C#N)CC1 + chlorine (ClCl) → CCN1CCC(C#N)CC1Cl + hydrogen chloride (Cl): chlorination of a saturated carbon, -36.3
CCN1CCC(C#N)CC1 + water (O) → CCN1CCC(C(N)=O)CC1: addition of water to the C≡N bond, -16.4
CCN1CCC(C#N)CC1 + chlorine (ClCl) → N#CC1CCN(CCCl)CC1 + hydrogen chloride (Cl): chlorination of a saturated carbon, -27.7
CCN1CCC(C#N)CC1 + methane (C) → ethane (CC) + CN1CCC(C#N)CC1: exchange of groups with methane, 3.3
CCc1cccc(C(=O)OCBr)c1 + chlorine (ClCl) → CCc1cc(Cl)cc(C(=O)OCBr)c1 + hydrogen chloride (Cl): chlorination of the aromatic ring, -28.8
CCc1cccc(C(=O)OCBr)c1 + nitric acid (O[N+](=O)[O-]) → CCc1cc(C(=O)OCBr)cc([N+](=O)[O-])c1 + water (O): nitration of the aromatic ring with nitric acid, -27.7
CCc1cccc(C(=O)OCBr)c1 + chlorine (ClCl) → CCc1ccc(Cl)c(C(=O)OCBr)c1 + hydrogen chloride (Cl): chlorination of the aromatic ring, -22.3
CCc1cccc(C(=O)OCBr)c1 + nitric acid (O[N+](=O)[O-]) → CCc1cccc(C(=O)OCBr)c1[N+](=O)[O-] + water (O): nitration of the aromatic ring with nitric acid, -22.7
NC(Cl)Oc1ccccc1 + chlorine (ClCl) → NC(Cl)Oc1cccc(Cl)c1 + hydrogen chloride (Cl): chlorination of the aromatic ring, -29.1
NC(Cl)Oc1ccccc1 + nitric acid (O[N+](=O)[O-]) → NC(Cl)Oc1ccc([N+](=O)[O-])cc1 + water (O): nitration of the aromatic ring with nitric acid, -30.7
NC(Cl)Oc1ccccc1 + nitric acid (O[N+](=O)[O-]) → NC(Cl)Oc1ccccc1[N+](=O)[O-] + water (O): nitration of the aromatic ring with nitric acid, -25.4
NC(Cl)Oc1ccccc1 + chlorine (ClCl) → NC(Cl)Oc1ccccc1Cl + hydrogen chloride (Cl): chlorination of the aromatic ring, -27.3
C#CC(C#C)NC(=O)c1ccccc1 + nitric acid (O[N+](=O)[O-]) → C#CC(C#C)NC(=O)c1cccc([N+](=O)[O-])c1 + water (O): nitration of the aromatic ring with nitric acid, -29.7
C#CC(C#C)NC(=O)c1ccccc1 + methane (C) → C#CC(C#C)NC=O + toluene (Cc1ccccc1): exchange of groups with methane, 8.8
C#CC(C#C)NC(=O)c1ccccc1 + chlorine (ClCl) → C#CC(C#C)NC(=O)c1cccc(Cl)c1 + hydrogen chloride (Cl): chlorination of the aromatic ring, -28.9
C#CC(C#C)NC(=O)c1ccccc1 + methane (C) → propyne (C#CC) + C#CCNC(=O)c1ccccc1: exchange of groups with methane, -2.1